Weakest bonds of unstable molecules, calculated (isolated molecules, 298.15 K, from a machine-learned potential, ±0.5 kcal/mol):

molecule	weakest bond	bond dissociation enthalpy (kcal/mol)
COOc1ccc(OC(C)=O)cc1	O-O	16.3
CC(O[N+](=O)[O-])B(O)O	N-O	36.5
CS(=O)(=O)CC(=O)OO	O-O	46.9
O=C(CS)OO	O-O	45.5
C=CC1CN([N+](=O)[O-])CCO1	N-N	47.5
O=C(CB(O)O)OO[N+](=O)[O-]	N-O	28.8
C#Cc1ccc(OO)cc1	O-O	21.0
OCCCOO	O-O	45.4
C=CC=CCOO	O-O	44.9
CCCCC(=O)OO	O-O	46.1
N#CC1CCCC(C(=O)OO)C1	O-O	46.3